Computed conformers (gas phase, atoms numbered as in the SMILES, hydrogens last, ±0.1 kcal/mol):

**NN[C@H]1CC[C@H](N)CC1**

conformer	shape	ΔE (kcal/mol)
1	H10-N1-N2-C3 30°; N1-N2-C3-C4 73°; C5-C6-N7-H19 61°; N2 on C3 equatorial; N7 on C6 equatorial	0.00
2	H10-N1-N2-C3 -87°; N1-N2-C3-C4 168°; C5-C6-N7-H19 179°; N2 on C3 equatorial; N7 on C6 equatorial	0.99
3	H10-N1-N2-C3 -153°; N1-N2-C3-C4 177°; C5-C6-N7-H19 60°; N2 on C3 equatorial; N7 on C6 equatorial	1.14
4	H10-N1-N2-C3 -90°; N1-N2-C3-C4 60°; C5-C6-N7-H19 -61°; N2 on C3 equatorial; N7 on C6 equatorial	1.35
5	H10-N1-N2-C3 -91°; N1-N2-C3-C4 -69°; C5-C6-N7-H19 61°; N2 on C3 equatorial; N7 on C6 equatorial	1.69

**CO[C@@H](C=O)/C=C/C(C)=O**

conformer	shape	ΔE (kcal/mol)
1	C1-O2-C3-C4 157°; O2-C3-C4-O5 -170°; O2-C3-C6-C7 -7°; C6-C7-C8-C9 2°	0.00
2	C1-O2-C3-C4 74°; O2-C3-C4-O5 -156°; O2-C3-C6-C7 -3°; C6-C7-C8-C9 0°	0.05
3	C1-O2-C3-C4 166°; O2-C3-C4-O5 147°; O2-C3-C6-C7 117°; C6-C7-C8-C9 -2°	0.56
4	C1-O2-C3-C4 71°; O2-C3-C4-O5 6°; O2-C3-C6-C7 143°; C6-C7-C8-C9 1°	1.18
5	C1-O2-C3-C4 72°; O2-C3-C4-O5 1°; O2-C3-C6-C7 0°; C6-C7-C8-C9 0°	1.56

**O=C(O)N1C[C@@H]1C1CC1**

conformer	shape	ΔE (kcal/mol)
1	O1-C2-O3-H10 0°; O1-C2-N4-C5 41°; C5-C6-C7-C8 -52°	0.00
2	O1-C2-O3-H10 1°; O1-C2-N4-C5 43°; C5-C6-C7-C8 -174°	1.31
3	O1-C2-O3-H10 1°; O1-C2-N4-C5 42°; C5-C6-C7-C8 57°	1.60
4	O1-C2-O3-H10 -175°; O1-C2-N4-C5 -25°; C5-C6-C7-C8 -170°	3.80
5	O1-C2-O3-H10 174°; O1-C2-N4-C5 15°; C5-C6-C7-C8 -15°	3.87

**CCCC#CCC(N)=O**

conformer	shape	ΔE (kcal/mol)
1	C1-C2-C3-C4 60°; C5-C6-C7-N8 1°; C6-C7-N8-H19 -179°	0.00
2	C1-C2-C3-C4 62°; C5-C6-C7-N8 3°; C6-C7-N8-H19 -2°	0.13
3	C1-C2-C3-C4 -62°; C5-C6-C7-N8 0°; C6-C7-N8-H19 -179°	0.18
4	C1-C2-C3-C4 179°; C5-C6-C7-N8 -1°; C6-C7-N8-H19 1°	0.26
5	C1-C2-C3-C4 -179°; C5-C6-C7-N8 4°; C6-C7-N8-H19 -3°	0.29

**NC(=O)c1cccc(/C=C/C(=O)Oc2cnncn2)c1**

conformer	shape	ΔE (kcal/mol)
1	H21-N1-C2-O3 -9°; N1-C2-C4-C5 18°; C7-C8-C9-C10 175°; C9-C10-C11-O12 -2°; C10-C11-O13-C14 178°	0.00
2	H21-N1-C2-O3 9°; N1-C2-C4-C5 -19°; C7-C8-C9-C10 1°; C9-C10-C11-O12 -1°; C10-C11-O13-C14 -177°	0.16
3	H21-N1-C2-O3 9°; N1-C2-C4-C5 160°; C7-C8-C9-C10 -5°; C9-C10-C11-O12 0°; C10-C11-O13-C14 177°	0.17
4	H21-N1-C2-O3 160°; N1-C2-C4-C5 -19°; C7-C8-C9-C10 -9°; C9-C10-C11-O12 178°; C10-C11-O13-C14 176°	0.51

**COC(=O)C[C@@H](Br)C=O**

conformer	shape	ΔE (kcal/mol)
1	C1-O2-C3-O4 0°; O2-C3-C5-C6 164°; C3-C5-C6-Br7 172°; C5-C6-C8-O9 -3°	0.00
2	C1-O2-C3-O4 0°; O2-C3-C5-C6 -151°; C3-C5-C6-Br7 73°; C5-C6-C8-O9 5°	0.58
3	C1-O2-C3-O4 -1°; O2-C3-C5-C6 162°; C3-C5-C6-Br7 -67°; C5-C6-C8-O9 60°	1.28
4	C1-O2-C3-O4 -3°; O2-C3-C5-C6 -24°; C3-C5-C6-Br7 178°; C5-C6-C8-O9 1°	1.29